Conformers, computed (gas phase, atoms numbered as in the SMILES, hydrogens last, machine-learned potential, ±0.4 kJ/mol):

C1CC[C@H]2SCS[C@H]2C1:

conformer	shape	energy above the lowest (kJ/mol)
1	S5 on C4 equatorial; S7 on C8 axial	0.00
2	differs in other angles	18.05
3	differs in other angles	21.19
4	differs in other angles	22.17

COC(=O)Sc1n[nH]c(Cl)n1:

conformer	shape	energy above the lowest (kJ/mol)
1	C1-O2-C3-O4 1°; O2-C3-S5-C6 -177°; C3-S5-C6-N7 -97°	0.00
2	C1-O2-C3-O4 -1°; O2-C3-S5-C6 -3°; C3-S5-C6-N7 102°	4.90
3	C1-O2-C3-O4 -180°; O2-C3-S5-C6 179°; C3-S5-C6-N7 94°	20.96

CC(=O)O[C@@H](C[C@@H]1CO1)N=O:

conformer	shape	energy above the lowest (kJ/mol)
1	C1-C2-O4-C5 174°; C2-O4-C5-C6 165°; O4-C5-C6-C7 -171°; C5-C6-C7-C8 142°; O4-C5-N10-O11 6°	0.00
2	C1-C2-O4-C5 175°; C2-O4-C5-C6 160°; O4-C5-C6-C7 -70°; C5-C6-C7-C8 151°; O4-C5-N10-O11 6°	1.41
3	C1-C2-O4-C5 173°; C2-O4-C5-C6 164°; O4-C5-C6-C7 -171°; C5-C6-C7-C8 -98°; O4-C5-N10-O11 5°	2.75
4	C1-C2-O4-C5 -173°; C2-O4-C5-C6 101°; O4-C5-C6-C7 -64°; C5-C6-C7-C8 147°; O4-C5-N10-O11 7°	4.31
5	C1-C2-O4-C5 174°; C2-O4-C5-C6 -59°; O4-C5-C6-C7 -53°; C5-C6-C7-C8 145°; O4-C5-N10-O11 6°	8.36

CC(=O)O[C@@H](C[C@H]1CO1)N=O:

conformer	shape	energy above the lowest (kJ/mol)
1	C1-C2-O4-C5 174°; C2-O4-C5-C6 165°; O4-C5-C6-C7 -66°; C5-C6-C7-C8 -142°; O4-C5-N10-O11 4°	0.00
2	C1-C2-O4-C5 179°; C2-O4-C5-C6 172°; O4-C5-C6-C7 -63°; C5-C6-C7-C8 -138°; O4-C5-N10-O11 166°	5.26
3	C1-C2-O4-C5 173°; C2-O4-C5-C6 165°; O4-C5-C6-C7 -179°; C5-C6-C7-C8 -158°; O4-C5-N10-O11 3°	10.15
4	C1-C2-O4-C5 -171°; C2-O4-C5-C6 74°; O4-C5-C6-C7 44°; C5-C6-C7-C8 -149°; O4-C5-N10-O11 1°	10.19
5	C1-C2-O4-C5 -173°; C2-O4-C5-C6 -63°; O4-C5-C6-C7 -56°; C5-C6-C7-C8 -135°; O4-C5-N10-O11 3°	11.08